Enthalpies of isomers of C18H27NO2S (computed, isolated molecules, 298.15 K, ±1.3 kJ/mol):

isomer: enthalpy above the lowest of these (kJ/mol)
CC[C@@]12[C@@H](Cc3cc(O)cc(O)c3)CCC[C@H]1CS[C@@H]2CN: 0.0
CC[C@@]12[C@@H](CCC[C@H]1Cc1cc(O)cc(O)c1)CS[C@@H]2CN: 1.0
CC[C@@]12[C@@H](CCC[C@H]1Cc1cc(O)cc(O)c1)CS[C@H]2CN: 3.2
CC[C@@]12[C@@H](Cc3cc(O)cc(O)c3)CCC[C@H]1CS[C@H]2CN: 8.6